Isomers (computed, isolated molecules, 298.15 K):

C10H16BClO6 (±1.2 kJ/mol)

| isomer | ΔH relative to the lowest isomer listed (kJ/mol) |
| --- | --- |
| COC(=O)[C@@H]1C[C@@H](CO)[C@@H](B(O)O)[C@@H]2O[C@]2(Cl)C1 | 0 |
| COC(=O)[C@@H]1C[C@@H](CO)[C@H](B(O)O)[C@H]2O[C@]2(Cl)C1 | 76 |

C9H10N2O4S (±1.1 kJ/mol)

| isomer | ΔH relative to the lowest isomer listed (kJ/mol) |
| --- | --- |
| O=S(=O)(C/C=N/O)c1cccc(/C=N/O)c1 | 0 |
| O=S(=O)(C/C=N\O)c1cccc(/C=N/O)c1 | 0 |
| O=S(=O)(C/C=N/O)c1cccc(/C=N\O)c1 | 9 |
| O=S(=O)(C/C=N\O)c1cccc(/C=N\O)c1 | 10 |

C6H10O (±1.4 kJ/mol)

| isomer | ΔH relative to the lowest isomer listed (kJ/mol) |
| --- | --- |
| C=C[C@@H](C)CC=O | 0 |
| CC#C[C@@H](C)CO | 76 |

C16H16N4OS (±1.3 kJ/mol)

| isomer | ΔH relative to the lowest isomer listed (kJ/mol) |
| --- | --- |
| C#C[C@@H]1COC[C@@]1(CNc1ccsc1)/N=C/c1cnccn1 | 0 |
| C#C[C@@H]1COC[C@]1(CNc1ccsc1)/N=C/c1cnccn1 | 4 |
| C#C[C@@H]1COC[C@]1(CNc1ccsc1)/N=C\c1cnccn1 | 30 |
| C#C[C@@H]1COC[C@@]1(CNc1ccsc1)/N=C\c1cnccn1 | 30 |

C10H9NO2 (±1 kJ/mol)

| isomer | ΔH relative to the lowest isomer listed (kJ/mol) |
| --- | --- |
| C#CC[C@@H]1C(=O)NC(=O)[C@H]1C#CC | 0 |
| C#CC[C@@H]1C(=O)NC(=O)[C@@H]1C#CC | 5 |

C14H15NO2 (±3 kJ/mol)

| isomer | ΔH relative to the lowest isomer listed (kJ/mol) |
| --- | --- |
| C=C[C@@H](CC)OC(=O)Cc1ccc(C#N)cc1 | 0 |
| C=C[C@@H](OC(=O)CCC#N)c1ccc(C)cc1 | 1 |
| C=C[C@@H](CC#N)OC(=O)CCc1ccccc1 | 5 |
| C=C[C@@H](OC(=O)CC#CC)c1ccc(N)cc1 | 140 |
| C=C[C@@H](OC/C=C\C#N)c1ccc(OC)cc1 | 186 |

C8H14S (±0.8 kJ/mol)

| isomer | ΔH relative to the lowest isomer listed (kJ/mol) |
| --- | --- |
| C1CC[C@@H]2CS[C@@H]2CC1 | 0 |
| C1CC[C@@H]2CS[C@H]2CC1 | 7 |

C17H24N2O4S (±1.4 kJ/mol)

| isomer | ΔH relative to the lowest isomer listed (kJ/mol) |
| --- | --- |
| COC(=O)[C@@H]1CSCC[C@H]1N(C)c1ccc(/C=N/OCCO)cc1 | 0 |
| COC(=O)[C@@H]1CSCC[C@H]1N(C)c1ccc(/C=N\OCCO)cc1 | 5 |
| COC(=O)[C@@H]1CSCC[C@@H]1N(C)c1ccc(/C=N/OCCO)cc1 | 9 |
| COC(=O)[C@@H]1CSCC[C@@H]1N(C)c1ccc(/C=N\OCCO)cc1 | 28 |